Conformers (computed, isolated molecules, atoms numbered as in the SMILES, hydrogens last, from a machine-learned potential, ±0.004 eV):

**CC[C@H]1O[C@H]2CNCC[C@@]23CCC[C@@H]3S1**

conformer,shape,energy above the lowest (eV)
1,C1-C2-C3-O4 169°,0.000
2,C1-C2-C3-O4 59°,0.005
3,C1-C2-C3-O4 169°,0.010
4,C1-C2-C3-O4 -62°,0.012
5,C1-C2-C3-O4 169°,0.094

**CC[C@H]1OC[C@H](C(=O)c2ccccc2OC(F)(F)F)C[C@H]1OCO**

conformer,shape,energy above the lowest (eV)
1,C1-C2-C3-O4 167°; C5-C6-C7-O8 -70°; C6-C7-C9-C10 -37°; C13-C14-O15-C16 91°; C14-O15-C16-F17 -64°; C2 on C3 equatorial; C7 on C6 equatorial; O22 on C21 axial,0.000
2,C1-C2-C3-O4 179°; C5-C6-C7-O8 -104°; C6-C7-C9-C10 -140°; C13-C14-O15-C16 -93°; C14-O15-C16-F17 -60°; C2 on C3 equatorial; C7 on C6 equatorial; O22 on C21 axial,0.022
3,C1-C2-C3-O4 65°; C5-C6-C7-O8 -112°; C6-C7-C9-C10 43°; C13-C14-O15-C16 72°; C14-O15-C16-F17 -77°; C2 on C3 equatorial; C7 on C6 equatorial; O22 on C21 axial; hydrogen bond O24-H···O4 1.88 Å,0.035
4,C1-C2-C3-O4 63°; C5-C6-C7-O8 -117°; C6-C7-C9-C10 39°; C13-C14-O15-C16 -89°; C14-O15-C16-F17 63°; C2 on C3 equatorial; C7 on C6 equatorial; O22 on C21 axial,0.088
5,C1-C2-C3-O4 -46°; C5-C6-C7-O8 7°; C6-C7-C9-C10 140°; C13-C14-O15-C16 -30°; C14-O15-C16-F17 -166°,0.199

**CC[C@H]1OC[C@H](C(=O)c2ccccc2OC(F)(F)F)C[C@@H]1OCO**

conformer,shape,energy above the lowest (eV)
1,C1-C2-C3-O4 150°; C5-C6-C7-O8 3°; C6-C7-C9-C10 146°; C13-C14-O15-C16 87°; C14-O15-C16-F17 177°; C2 on C3 equatorial; C7 on C6 equatorial; O22 on C21 equatorial,0.000
2,C1-C2-C3-O4 -64°; C5-C6-C7-O8 -136°; C6-C7-C9-C10 -136°; C13-C14-O15-C16 14°; C14-O15-C16-F17 -68°; hydrogen bond O24-H···O8 1.96 Å,0.040
3,C1-C2-C3-O4 150°; C5-C6-C7-O8 -51°; C6-C7-C9-C10 38°; C13-C14-O15-C16 -92°; C14-O15-C16-F17 -58°; C2 on C3 equatorial; C7 on C6 equatorial; O22 on C21 equatorial,0.110
4,C1-C2-C3-O4 65°; C5-C6-C7-O8 -2°; C6-C7-C9-C10 -38°; C13-C14-O15-C16 89°; C14-O15-C16-F17 177°; C2 on C3 equatorial; C7 on C6 equatorial; O22 on C21 equatorial,0.137
5,C1-C2-C3-O4 64°; C5-C6-C7-O8 -123°; C6-C7-C9-C10 38°; C13-C14-O15-C16 -90°; C14-O15-C16-F17 -177°; C2 on C3 equatorial; C7 on C6 equatorial; O22 on C21 equatorial,0.140

**CC[C@H]1OC[C@@](C)(NC)[C@H]2CNCC[C@H]2[C@H]1CNc1ccsc1**

conformer,shape,energy above the lowest (eV)
1,C1-C2-C3-O4 58°; C5-C6-N8-C9 -39°; C15-C16-C17-N18 -174°; C16-C17-N18-C19 -177°; C17-N18-C19-C20 39°; C6 on C10 axial; C16 on C15 equatorial; hydrogen bond N12-H···N8 2.27 Å,0.000
2,C1-C2-C3-O4 57°; C5-C6-N8-C9 -70°; C15-C16-C17-N18 -68°; C16-C17-N18-C19 178°; C17-N18-C19-C20 -168°,0.073
3,C1-C2-C3-O4 -56°; C5-C6-N8-C9 -38°; C15-C16-C17-N18 -163°; C16-C17-N18-C19 -177°; C17-N18-C19-C20 -168°; C6 on C10 axial; C16 on C15 equatorial; hydrogen bond N12-H···N8 2.28 Å,0.095
4,C1-C2-C3-O4 46°; C5-C6-N8-C9 -98°; C15-C16-C17-N18 -170°; C16-C17-N18-C19 176°; C17-N18-C19-C20 33°; C6 on C10 axial; C16 on C15 equatorial; hydrogen bond N8-H···N12 1.97 Å,0.133
5,C1-C2-C3-O4 60°; C5-C6-N8-C9 -57°; C15-C16-C17-N18 -124°; C16-C17-N18-C19 -171°; C17-N18-C19-C20 -31°,0.150

**CC[C@H]1OC[C@@](C)(NC)[C@H]2CNCC[C@H]2[C@@H]1CNc1ccsc1**

conformer,shape,energy above the lowest (eV)
1,C1-C2-C3-O4 59°; C5-C6-N8-C9 -54°; C15-C16-C17-N18 -74°; C16-C17-N18-C19 178°; C17-N18-C19-C20 -168°; C6 on C10 axial; C16 on C15 equatorial,0.000
2,C1-C2-C3-O4 -60°; C5-C6-N8-C9 -67°; C15-C16-C17-N18 -74°; C16-C17-N18-C19 176°; C17-N18-C19-C20 -168°; C6 on C10 axial; C16 on C15 equatorial,0.051
3,C1-C2-C3-O4 166°; C5-C6-N8-C9 -38°; C15-C16-C17-N18 162°; C16-C17-N18-C19 -82°; C17-N18-C19-C20 -172°; C6 on C10 axial; C16 on C15 equatorial; hydrogen bond N12-H···N8 2.25 Å,0.161
4,C1-C2-C3-O4 60°; C5-C6-N8-C9 -164°; C15-C16-C17-N18 -69°; C16-C17-N18-C19 172°; C17-N18-C19-C20 -42°; C6 on C10 axial; C16 on C15 equatorial,0.214
5,C1-C2-C3-O4 50°; C5-C6-N8-C9 -169°; C15-C16-C17-N18 -178°; C16-C17-N18-C19 -79°; C17-N18-C19-C20 -174°,0.250

**CC[C@H]1OC[C@H]2C[C@H](Cl)[C@H]3[C@@H](Cl)OCC[C@]23N1C**

conformer,shape,energy above the lowest (eV)
1,C1-C2-C3-O4 179°; C2 on C3 equatorial; C7 on C6 axial; C15 on C16 axial; C10 on C16 equatorial; C18 on N17 axial; C8 on C10 equatorial; Cl12 on C11 axial; N17 on C16 axial; C6 on C16 equatorial,0.000
2,C1-C2-C3-O4 69°; C2 on C3 equatorial; C7 on C6 axial; C15 on C16 axial; C10 on C16 equatorial; C18 on N17 axial; C8 on C10 equatorial; Cl12 on C11 axial; N17 on C16 axial; C6 on C16 equatorial,0.013
3,C1-C2-C3-O4 -32°; C2 on C3 equatorial; C7 on C6 axial; C15 on C16 axial; C10 on C16 equatorial; C18 on N17 axial; C8 on C10 equatorial; Cl12 on C11 axial; N17 on C16 axial; C6 on C16 equatorial,0.138
4,C1-C2-C3-O4 -68°; C2 on C3 equatorial; C7 on C6 axial; C15 on C16 axial; C10 on C16 equatorial; C18 on N17 equatorial; C8 on C10 equatorial; Cl12 on C11 axial; N17 on C16 axial; C6 on C16 equatorial,0.150
5,C1-C2-C3-O4 52°; C2 on C3 equatorial; C7 on C6 axial; C15 on C16 axial; C10 on C16 equatorial; C18 on N17 equatorial; C8 on C10 equatorial; Cl12 on C11 axial; N17 on C16 axial; C6 on C16 equatorial,0.179